# Electron affinities of radicals, computed (gas phase, 298.15 K, ±0.5 kcal/mol)

radical	anion	electron affinity (kcal/mol)
[CH2]C(=O)OC1CCCCC1OC	[CH2-]C(=O)OC1CCCCC1OC	44.3
COC1CCCCC1[O]	COC1CCCCC1[O-]	47.0